Calculated reaction enthalpies from bond strengths (gas phase, 298.15 K, bond dissociation enthalpies in kJ/mol, ±2 kJ/mol)

CN(C)c1cc(F)c(O)o1 + ClCl → Cl + CN(CCl)c1cc(F)c(O)o1
Broken: H-C in CN(C)c1cc(F)c(O)o1 388.9, Cl-Cl in ClCl 242.0
Formed: H-Cl in Cl 431.1, C-Cl in CN(CCl)c1cc(F)c(O)o1 335.3
ΔH = 630.9 - 766.4 = -135.5 kJ/mol